Heats of reaction, calculated (isolated molecules, 298.15 K, ±3 kJ/mol):

| reaction | type | heat of reaction (kJ/mol) |
| --- | --- | --- |
| CCC1C=CC=C1 + O (water) ⇌ CCC1C=CC(O)C1 | addition of water to the C=C bond | -26.9 |
| CCC1C=CC=C1 + Br (hydrogen bromide) ⇌ CCC1C=CC(Br)C1 | addition of hydrogen bromide to the C=C bond | -62.1 |
| CCC1C=CC=C1 + Cl (hydrogen chloride) ⇌ CCC1C=CCC1Cl | addition of hydrogen chloride to the C=C bond | -49.3 |
| CCC1C=CC=C1 + ClCl (chlorine) ⇌ CCC1(Cl)C=CC=C1 + Cl (hydrogen chloride) | chlorination of a saturated carbon | -121.9 |
| CCC1C=CC=C1 + ClCl (chlorine) ⇌ CC(Cl)C1C=CC=C1 + Cl (hydrogen chloride) | chlorination of a saturated carbon | -132.0 |
| CCC1C=CC=C1 + BrBr (bromine) ⇌ CCC1C=CC(Br)C1Br | addition of bromine to the C=C bond | -109.7 |
| CCC1C=CC=C1 + [H][H] (hydrogen) ⇌ CCC1C=CCC1 | hydrogenation of the C=C bond | -104.2 |
| CCC1C=CC=C1 + C (methane) ⇌ CC (ethane) + CC1C=CC=C1 | exchange of groups with methane | 10.8 |
| COC(=O)C1C=CC=C1 + Br (hydrogen bromide) ⇌ COC(=O)C1C=CCC1Br | addition of hydrogen bromide to the C=C bond | -60.9 |
| COC(=O)C1C=CC=C1 + O (water) ⇌ COC(=O)C1C=CC(O)C1 | addition of water to the C=C bond | -43.3 |
| COC(=O)C1C=CC=C1 + C=C (ethylene) ⇌ COC(=O)C1C2C=CC1CC2 | Diels-Alder reaction with ethylene | -115.2 |
| COC(=O)C1C=CC=C1 + C (methane) ⇌ CC1C=CC=C1 + COC=O (methyl formate) | exchange of groups with methane | 30.4 |
| COC(=O)C1C=CC=C1 + Cl (hydrogen chloride) ⇌ COC(=O)C1C=CC(Cl)C1 | addition of hydrogen chloride to the C=C bond | -55.9 |
| COC(=O)C1C=CC=C1 + [H][H] (hydrogen) ⇌ COC(=O)C1C=CCC1 | hydrogenation of the C=C bond | -111.9 |
| COC(=O)C1C=CC=C1 + ClCl (chlorine) ⇌ O=C(OCCl)C1C=CC=C1 + Cl (hydrogen chloride) | chlorination of a saturated carbon | -111.8 |
| COC(=O)C1C=CC=C1 + O (water) ⇌ COC(=O)C1C=CCC1O | addition of water to the C=C bond | -37.8 |
| COC1C=CC=C1 + BrBr (bromine) ⇌ COC1C=CC(Br)C1Br | addition of bromine to the C=C bond | -118.9 |
| COC1C=CC=C1 + C=C (ethylene) ⇌ COC1C2C=CC1CC2 | Diels-Alder reaction with ethylene | -121.7 |
| COC1C=CC=C1 + Cl (hydrogen chloride) ⇌ COC1C=CC(Cl)C1 | addition of hydrogen chloride to the C=C bond | -64.9 |
| COC1C=CC=C1 + O (water) ⇌ COC1C=CCC1O | addition of water to the C=C bond | -47.5 |
| COC1C=CC=C1 + Br (hydrogen bromide) ⇌ COC1C=CC(Br)C1 | addition of hydrogen bromide to the C=C bond | -75.2 |
| COC1C=CC=C1 + ClCl (chlorine) ⇌ COC1(Cl)C=CC=C1 + Cl (hydrogen chloride) | chlorination of a saturated carbon | -132.4 |
| COC1C=CC=C1 + O (water) ⇌ COC1C=CC(O)C1 | addition of water to the C=C bond | -44.2 |
| COC1C=CC=C1 + ClCl (chlorine) ⇌ ClCOC1C=CC=C1 + Cl (hydrogen chloride) | chlorination of a saturated carbon | -132.4 |
| COCC1C=CC=C1 + Cl (hydrogen chloride) ⇌ COCC1C=CCC1Cl | addition of hydrogen chloride to the C=C bond | -48.6 |
| COCC1C=CC=C1 + BrBr (bromine) ⇌ COCC1C=CC(Br)C1Br | addition of bromine to the C=C bond | -109.6 |
| COCC1C=CC=C1 + ClCl (chlorine) ⇌ ClCOCC1C=CC=C1 + Cl (hydrogen chloride) | chlorination of a saturated carbon | -135.6 |
| COCC1C=CC=C1 + ClCl (chlorine) ⇌ COCC1(Cl)C=CC=C1 + Cl (hydrogen chloride) | chlorination of a saturated carbon | -114.8 |
| COCC1C=CC=C1 + Cl (hydrogen chloride) ⇌ COCC1C=CC(Cl)C1 | addition of hydrogen chloride to the C=C bond | -51.2 |
| COCC1C=CC=C1 + O (water) ⇌ COCC1C=CC(O)C1 | addition of water to the C=C bond | -30.7 |
| COCC1C=CC=C1 + Br (hydrogen bromide) ⇌ COCC1C=CCC1Br | addition of hydrogen bromide to the C=C bond | -56.7 |
| COCC1C=CC=C1 + [H][H] (hydrogen) ⇌ COCC1C=CCC1 | hydrogenation of the C=C bond | -104.0 |
| CS(=O)(=O)C1C=CC=C1 + Cl (hydrogen chloride) ⇌ CS(=O)(=O)C1C=CC(Cl)C1 | addition of hydrogen chloride to the C=C bond | -48.2 |
| CS(=O)(=O)C1C=CC=C1 + Br (hydrogen bromide) ⇌ CS(=O)(=O)C1C=CC(Br)C1 | addition of hydrogen bromide to the C=C bond | -57.6 |
| CS(=O)(=O)C1C=CC=C1 + O (water) ⇌ CS(=O)(=O)C1C=CC(O)C1 | addition of water to the C=C bond | -37.7 |
| CS(=O)(=O)C1C=CC=C1 + Br (hydrogen bromide) ⇌ CS(=O)(=O)C1C=CCC1Br | addition of hydrogen bromide to the C=C bond | -50.7 |
| CS(=O)(=O)C1C=CC=C1 + BrBr (bromine) ⇌ CS(=O)(=O)C1C=CC(Br)C1Br | addition of bromine to the C=C bond | -94.8 |
| CS(=O)(=O)C1C=CC=C1 + C=C (ethylene) ⇌ CS(=O)(=O)C1C2C=CC1CC2 | Diels-Alder reaction with ethylene | -98.0 |
| CS(=O)(=O)C1C=CC=C1 + O (water) ⇌ CS(=O)(=O)C1C=CCC1O | addition of water to the C=C bond | -31.4 |
| CS(=O)(=O)C1C=CC=C1 + Cl (hydrogen chloride) ⇌ CS(=O)(=O)C1C=CCC1Cl | addition of hydrogen chloride to the C=C bond | -42.7 |
| Cc1ccc(C2C=CC=C2)cc1 + O[N+](=O)[O-] (nitric acid) ⇌ Cc1ccc(C2C=CC=C2)c([N+](=O)[O-])c1 + O (water) | nitration of the aromatic ring with nitric acid | -118.9 |
| Cc1ccc(C2C=CC=C2)cc1 + C=C (ethylene) ⇌ Cc1ccc(C2C3C=CC2CC3)cc1 | Diels-Alder reaction with ethylene | -108.8 |
| Cc1ccc(C2C=CC=C2)cc1 + ClCl (chlorine) ⇌ Cc1ccc(C2C=CC=C2)cc1Cl + Cl (hydrogen chloride) | chlorination of the aromatic ring | -127.7 |
| Cc1ccc(C2C=CC=C2)cc1 + [H][H] (hydrogen) ⇌ Cc1ccc(C2C=CCC2)cc1 | hydrogenation of the C=C bond | -105.4 |
| Cc1ccc(C2C=CC=C2)cc1 + Cl (hydrogen chloride) ⇌ Cc1ccc(C2C=CC(Cl)C2)cc1 | addition of hydrogen chloride to the C=C bond | -52.0 |
| Cc1ccc(C2C=CC=C2)cc1 + ClCl (chlorine) ⇌ ClCc1ccc(C2C=CC=C2)cc1 + Cl (hydrogen chloride) | chlorination of a saturated carbon | -114.8 |
| Cc1ccc(C2C=CC=C2)cc1 + ClCl (chlorine) ⇌ Cc1ccc(C2C=CC=C2)c(Cl)c1 + Cl (hydrogen chloride) | chlorination of the aromatic ring | -123.3 |
| Cc1ccc(C2C=CC=C2)cc1 + ClCl (chlorine) ⇌ Cc1ccc(C2(Cl)C=CC=C2)cc1 + Cl (hydrogen chloride) | chlorination of a saturated carbon | -110.8 |
| ClCC1C=CC=C1 + C (methane) ⇌ CC1C=CC=C1 + CCl (chloromethane) | exchange of groups with methane | 18.4 |
| ClCC1C=CC=C1 + O (water) ⇌ OC1C=CC(CCl)C1 | addition of water to the C=C bond | -31.7 |
| ClCC1C=CC=C1 + BrBr (bromine) ⇌ ClCC1C=CC(Br)C1Br | addition of bromine to the C=C bond | -107.5 |
| ClCC1C=CC=C1 + C=C (ethylene) ⇌ ClCC1C2C=CC1CC2 | Diels-Alder reaction with ethylene | -109.6 |
| ClCC1C=CC=C1 + O (water) ⇌ OCC1C=CC=C1 + Cl (hydrogen chloride) | exchange of chlorine for hydroxyl | 26.1 |
| ClCC1C=CC=C1 + ClCl (chlorine) ⇌ ClCC1(Cl)C=CC=C1 + Cl (hydrogen chloride) | chlorination of a saturated carbon | -112.5 |
| ClCC1C=CC=C1 + [H][H] (hydrogen) ⇌ ClCC1C=CCC1 | hydrogenation of the C=C bond | -106.0 |
| ClCC1C=CC=C1 + Br (hydrogen bromide) ⇌ ClCC1C=CC(Br)C1 | addition of hydrogen bromide to the C=C bond | -61.6 |
| Clc1ccc(C2C=CC=C2)cc1 + ClCl (chlorine) ⇌ Clc1ccc(C2C=CC=C2)cc1Cl + Cl (hydrogen chloride) | chlorination of the aromatic ring | -114.6 |
| Clc1ccc(C2C=CC=C2)cc1 + Cl (hydrogen chloride) ⇌ Clc1ccc(C2C=CCC2Cl)cc1 | addition of hydrogen chloride to the C=C bond | -49.6 |
| Clc1ccc(C2C=CC=C2)cc1 + O (water) ⇌ OC1CC=CC1c1ccc(Cl)cc1 | addition of water to the C=C bond | -29.6 |
| Clc1ccc(C2C=CC=C2)cc1 + Br (hydrogen bromide) ⇌ Clc1ccc(C2C=CC(Br)C2)cc1 | addition of hydrogen bromide to the C=C bond | -61.7 |
| Clc1ccc(C2C=CC=C2)cc1 + ClCl (chlorine) ⇌ Clc1ccc(C2C=CC=C2)c(Cl)c1 + Cl (hydrogen chloride) | chlorination of the aromatic ring | -119.4 |
| Clc1ccc(C2C=CC=C2)cc1 + Cl (hydrogen chloride) ⇌ Clc1ccc(C2C=CC(Cl)C2)cc1 | addition of hydrogen chloride to the C=C bond | -51.0 |
| Clc1ccc(C2C=CC=C2)cc1 + [H][H] (hydrogen) ⇌ Clc1ccc(C2C=CCC2)cc1 | hydrogenation of the C=C bond | -105.6 |
| Clc1ccc(C2C=CC=C2)cc1 + O[N+](=O)[O-] (nitric acid) ⇌ O=[N+]([O-])c1cc(C2C=CC=C2)ccc1Cl + O (water) | nitration of the aromatic ring with nitric acid | -98.9 |